Bond strengths, computed (isolated molecules, 298.15 K, some bonds left out, ±0.5 kcal/mol)

**CSN1CC(NC(C)=O)CC1=O**

bond	radicals formed	bond dissociation enthalpy (kcal/mol)
C-S	methyl radical ([CH3]) + CC(=O)NC1CC(=O)N([S])C1	64.7
N-S	C[S] + CC(=O)NC1C[N]C(=O)C1	72.9
C-C	CSN1CC(N[C]=O)CC1=O + methyl radical ([CH3])	89.2
C-H	CSN1C[C](NC(C)=O)CC1=O + hydrogen atom ([H])	93.7
C-H	CSN1[CH]C(NC(C)=O)CC1=O + hydrogen atom ([H])	94.2
C-N	CSN1C[CH]CC1=O + CC([NH])=O	94.8
C-H	[CH2]SN1CC(NC(C)=O)CC1=O + hydrogen atom ([H])	96.1
C-H	CSN1CC(NC(C)=O)[CH]C1=O + hydrogen atom ([H])	96.5
C-N	CSN1CC([NH])CC1=O + acetyl radical (C[C]=O)	96.9
C-H	[CH2]C(=O)NC1CC(=O)N(SC)C1 + hydrogen atom ([H])	98.5
N-H	CSN1CC([N]C(C)=O)CC1=O + hydrogen atom ([H])	107.8

**C=CC(CCl)OC#N**

bond	radicals formed	bond dissociation enthalpy (kcal/mol)
C-O	C=C[CH]CCl + N#C[O]	52.0
C-C	C=C[CH]OC#N + [CH2]Cl	74.2
C-Cl	[CH2]C(C=C)OC#N + chlorine atom ([Cl])	83.4
C-H	C=C[C](CCl)OC#N + hydrogen atom ([H])	85.2
C-H	C=CC([CH]Cl)OC#N + hydrogen atom ([H])	97.5
C-C	vinyl radical ([CH]=C) + N#CO[CH]CCl	100.5
C-H	C=[C]C(CCl)OC#N + hydrogen atom ([H])	110.1
C-O	C=CC([O])CCl + [C]#N	110.2
C-H	[CH]=CC(CCl)OC#N + hydrogen atom ([H])	112.0

**O=[N+]([O-])c1coc(F)n1**

bond	radicals formed	bond dissociation enthalpy (kcal/mol)
C-N	O=[N+][O-] + Fc1n[c]co1	73.0
C-H	O=[N+]([O-])c1[c]oc(F)n1 + hydrogen atom ([H])	124.9
C-F	O=[N+]([O-])c1co[c]n1 + fluorine atom ([F])	131.5

**CNc1onnc1OC**

bond	radicals formed	bond dissociation enthalpy (kcal/mol)
C-N	methyl radical ([CH3]) + COc1nnoc1[NH]	62.8
N-H	C[N]c1onnc1OC + hydrogen atom ([H])	79.4
C-H	[CH2]Nc1onnc1OC + hydrogen atom ([H])	92.5
C-H	[CH2]Oc1nnoc1NC + hydrogen atom ([H])	98.4
C-O	CNc1[c]nno1 + methoxy radical (C[O])	105.5